# Proton affinities of O=C(Cc1ccccc1)NCS, computed (gas phase, 298.15 K, machine-learned potential, ±0.5 kcal/mol)

ion formed              atom  proton affinity (kcal/mol)
[OH+]=C(Cc1ccccc1)NCS   O     214.2
O=C(Cc1ccccc1)NC[SH2+]  S     191.9